**Conformers, computed (gas phase, atoms numbered as in the SMILES, hydrogens last, machine-learned potential, ±0.004 eV)**

C[Si](C)(C)c1ccc(CN)cc1

conformer  shape                                                    energy above the lowest (eV)
1          C1-Si2-C5-C6 179°; C7-C8-C9-N10 88°; C8-C9-N10-H26 58°   0.000
2          C1-Si2-C5-C6 54°; C7-C8-C9-N10 139°; C8-C9-N10-H26 -65°  0.005

C[C@@]12CCO[C@]1(C#Cn1nc3c(n1)CCCC3)CCS2

conformer  shape                    energy above the lowest (eV)
1          differs in other angles  0.000
2          differs in other angles  0.007
3          differs in other angles  0.163
4          differs in other angles  0.164

N[C@@H]1[C@@H](N)C[C@@H]1[C@@](O)(NC(=O)Nc1ccccn1)c1ccccc1

conformer  shape                                                                                                                                                            energy above the lowest (eV)
1          H25-N1-C2-C3 -65°; C2-C3-N4-H29 -65°; C5-C6-C7-O8 -167°; C6-C7-O8-H34 179°; C6-C7-N9-C10 -170°; hydrogen bond O8-H···O11 2.04 Å; hydrogen bond N9-H···N1 2.02 Å  0.000
2          H25-N1-C2-C3 -169°; C2-C3-N4-H29 165°; C5-C6-C7-O8 -46°; C6-C7-O8-H34 -42°; C6-C7-N9-C10 169°; hydrogen bond O8-H···N1 1.88 Å; hydrogen bond N12-H···O8 2.01 Å   0.053
3          H25-N1-C2-C3 -175°; C2-C3-N4-H29 -69°; C5-C6-C7-O8 -169°; C6-C7-O8-H34 176°; C6-C7-N9-C10 -176°; hydrogen bond O8-H···O11 1.97 Å                                 0.139
4          H25-N1-C2-C3 -57°; C2-C3-N4-H29 -64°; C5-C6-C7-O8 -43°; C6-C7-O8-H34 -46°; C6-C7-N9-C10 59°; hydrogen bond O8-H···N1 1.89 Å                                      0.160
5          H25-N1-C2-C3 44°; C2-C3-N4-H29 175°; C5-C6-C7-O8 -56°; C6-C7-O8-H34 171°; C6-C7-N9-C10 -169°; hydrogen bond O8-H···O11 1.97 Å                                    0.164

N[C@@H]1[C@H](N)C[C@@H]1[C@](O)(NC(=O)Nc1ccccn1)c1ccccc1

conformer  shape                                                                                                                                                                                           energy above the lowest (eV)
1          H25-N1-C2-C3 -170°; C2-C3-N4-H29 -82°; C5-C6-C7-O8 -46°; C6-C7-O8-H34 -43°; C6-C7-N9-C10 -169°; hydrogen bond O8-H···N1 1.86 Å; hydrogen bond N12-H···O8 2.02 Å                                 0.000
2          H25-N1-C2-C3 -167°; C2-C3-N4-H29 160°; C5-C6-C7-O8 -63°; C6-C7-O8-H34 -25°; C6-C7-N9-C10 67°; hydrogen bond N1-H···O11 2.12 Å; hydrogen bond O8-H···N1 1.79 Å                                   0.083
3          H25-N1-C2-C3 85°; C2-C3-N4-H29 -29°; C5-C6-C7-O8 -44°; C6-C7-O8-H34 -174°; C6-C7-N9-C10 167°; hydrogen bond N1-H···O8 2.12 Å; hydrogen bond O8-H···O11 2.01 Å; hydrogen bond N9-H···N18 1.92 Å  0.103
4          H25-N1-C2-C3 -54°; C2-C3-N4-H29 161°; C5-C6-C7-O8 69°; C6-C7-O8-H34 -63°; C6-C7-N9-C10 -171°; hydrogen bond N9-H···N1 2.06 Å; hydrogen bond N12-H···O8 2.04 Å                                   0.142
5          H25-N1-C2-C3 73°; C2-C3-N4-H29 -52°; C5-C6-C7-O8 -55°; C6-C7-O8-H34 -176°; C6-C7-N9-C10 169°; hydrogen bond N1-H···O8 2.28 Å; hydrogen bond N4-H···O8 2.21 Å; hydrogen bond O8-H···O11 1.99 Å   0.221

N[C@@H]1[C@H](N)C[C@H]1[C@@](O)(NC(=O)Nc1ccccn1)c1ccccc1

conformer  shape                                                                                                                                                           energy above the lowest (eV)
1          H25-N1-C2-C3 -83°; C2-C3-N4-H29 87°; C5-C6-C7-O8 49°; C6-C7-O8-H34 174°; C6-C7-N9-C10 -171°; hydrogen bond O8-H···O11 2.00 Å; hydrogen bond N9-H···N18 1.95 Å   0.000
2          H25-N1-C2-C3 64°; C2-C3-N4-H29 -165°; C5-C6-C7-O8 50°; C6-C7-O8-H34 172°; C6-C7-N9-C10 -167°; hydrogen bond O8-H···O11 2.00 Å; hydrogen bond N9-H···N18 1.93 Å  0.002
3          H25-N1-C2-C3 140°; C2-C3-N4-H29 162°; C5-C6-C7-O8 174°; C6-C7-O8-H34 175°; C6-C7-N9-C10 -166°; hydrogen bond O8-H···O11 2.04 Å                                  0.235
4          H25-N1-C2-C3 39°; C2-C3-N4-H29 -157°; C5-C6-C7-O8 152°; C6-C7-O8-H34 17°; C6-C7-N9-C10 -67°; hydrogen bond O8-H···N1 2.26 Å                                     0.303
5          H25-N1-C2-C3 -78°; C2-C3-N4-H29 166°; C5-C6-C7-O8 60°; C6-C7-O8-H34 172°; C6-C7-N9-C10 -177°; hydrogen bond O8-H···O11 1.98 Å                                   0.314

CC(=O)N/N=C/C=C\CO

conformer  shape                                                                                                                       energy above the lowest (eV)
1          C1-C2-N4-N5 -1°; C2-N4-N5-C6 177°; N5-C6-C7-C8 -27°; C7-C8-C9-O10 77°; C8-C9-O10-H20 -67°; hydrogen bond O10-H···N5 2.08 Å  0.000
2          C1-C2-N4-N5 0°; C2-N4-N5-C6 -179°; N5-C6-C7-C8 -180°; C7-C8-C9-O10 123°; C8-C9-O10-H20 -55°                                 0.009
3          C1-C2-N4-N5 0°; C2-N4-N5-C6 -180°; N5-C6-C7-C8 -178°; C7-C8-C9-O10 -48°; C8-C9-O10-H20 -55°                                 0.017
4          C1-C2-N4-N5 -1°; C2-N4-N5-C6 -179°; N5-C6-C7-C8 179°; C7-C8-C9-O10 134°; C8-C9-O10-H20 170°                                 0.045
5          C1-C2-N4-N5 1°; C2-N4-N5-C6 179°; N5-C6-C7-C8 5°; C7-C8-C9-O10 175°; C8-C9-O10-H20 178°                                     0.064